Geometry, calculated (gas phase, Å, at the energy minimum)

31
C10H17ClFNO
H -2.20 -1.39 3.70
H -0.45 -0.29 -3.35
H -1.57 0.25 3.57
Cl 0.18 -2.13 -1.31
C 0.09 0.52 -2.86
O 1.80 1.68 0.85
H 2.66 -0.76 -1.27
H 0.13 1.56 -1.01
H 1.85 -0.65 -3.44
H -2.02 -0.58 -0.99
H 2.11 1.42 -0.03
C -1.55 0.34 -0.65
N 1.93 -0.06 -1.39
C 1.61 0.21 -2.82
C 0.44 -0.35 0.73
H -0.52 -1.14 3.26
H -1.92 -1.71 1.24
H 1.07 0.78 2.47
C 0.70 -0.41 -0.78
C 1.44 0.52 1.48
H -0.99 1.18 1.26
C -1.03 0.18 0.81
H 2.21 1.06 -3.16
H -0.12 1.44 -3.40
C -0.25 0.60 -1.38
C -1.53 -0.75 3.13
F 2.58 -0.26 1.67
H -2.26 1.16 -0.73
C -1.93 -0.71 1.66
H -2.96 -0.35 1.58
H 0.51 -1.34 1.17
SMILES: CC[C@@H]1C[C@@H]2CCN[C@@]2(Cl)[C@H]1[C@H](O)F

31
C10H17ClFNO
H 0.33 -1.22 -0.24
C -0.96 -1.19 -1.95
H -0.15 -1.36 -2.65
H -2.31 0.29 -0.12
H -0.43 1.46 -1.46
C 1.57 0.83 -1.67
H -2.56 -2.35 -1.03
F 1.32 0.54 -2.99
O 2.48 -0.12 -1.23
C 0.39 1.38 0.52
H -1.86 -1.08 0.88
C 0.26 0.82 -0.91
C -0.41 -0.54 -0.68
H 1.13 1.79 3.11
Cl 0.27 3.21 0.49
H 0.11 -0.97 2.31
H 2.03 0.25 3.13
N 1.59 0.97 1.20
H -1.02 -3.20 -1.15
H -1.44 1.54 1.69
C -0.07 0.09 2.53
H -2.02 -2.97 -2.59
C 1.25 0.82 2.62
C -0.77 0.76 1.34
H -1.65 -0.48 -2.43
C -1.47 -0.20 0.37
H 2.35 1.62 1.04
H 2.37 -0.18 -0.27
H -0.66 0.15 3.44
H 2.02 1.83 -1.66
C -1.68 -2.50 -1.66
SMILES: CC[C@@H]1C[C@H]2CCN[C@@]2(Cl)[C@H]1[C@@H](O)F

27
C8H16N2S
H -2.25 -1.33 -2.15
H -0.60 -1.76 -2.55
H 2.23 1.00 1.16
H -2.56 0.11 0.28
C -0.84 -0.91 -0.58
H 3.17 0.62 3.45
N -1.09 0.25 -2.79
C 2.09 0.04 1.66
C -1.51 0.31 0.08
H -0.50 1.92 -0.64
H -2.87 1.06 -2.12
C 0.76 -0.55 1.23
S -0.65 0.54 1.66
H 1.44 0.92 3.53
C 0.64 -0.78 -0.27
N -1.44 1.53 -0.71
C 2.20 0.23 3.17
H 0.61 -1.50 1.75
H 2.89 -0.62 1.32
H 1.20 -1.67 -0.58
H 1.07 0.08 -0.80
C -1.81 1.31 -2.10
H -1.67 2.24 -2.64
H -1.22 -1.81 -0.07
H -0.12 0.51 -2.89
C -1.21 -1.00 -2.06
H 2.06 -0.72 3.69
SMILES: CC[C@@H]1C[C@@H]2CNCN[C@@H]2S1

31
C10H18OS2
S 2.02 0.78 0.13
H -0.59 1.08 -1.38
C -0.98 0.33 -0.68
C 0.98 0.91 2.69
H -2.06 0.32 -0.81
H 0.25 0.49 3.39
H -1.47 -3.44 -3.39
C -0.42 -1.01 -1.14
H 0.19 -2.92 -3.11
H 1.63 2.90 2.10
S -0.74 3.04 2.44
H -0.14 2.78 0.14
H 0.69 -0.72 1.37
C -0.70 0.80 0.76
C 0.68 0.37 1.29
H -0.32 -1.71 -0.29
H 1.97 -1.58 -0.17
H -2.31 -1.75 -1.77
H 2.84 -0.74 -1.47
C -0.88 2.31 0.79
H -1.87 2.58 0.42
O 0.87 -0.86 -1.74
H -0.72 -3.70 -1.82
C -1.30 -1.65 -2.19
H -1.38 -0.96 -3.03
C 1.94 -0.74 -0.86
C -0.80 -3.01 -2.66
H 1.16 2.76 3.80
H 1.97 0.57 2.99
C 0.92 2.43 2.79
H -1.44 0.35 1.43
SMILES: CC[C@@H]1C[C@@H]2CSCC[C@@H]2SCO1